Bond strengths, computed (isolated molecules, 298.15 K, machine-learned potential, ±0.5 kcal/mol)

**O=C(O)c1ccnc([N+](=O)[O-])n1**

bond: radicals formed | bond dissociation enthalpy (kcal/mol)
C-N: O=C(O)c1ccn[c]n1 + O=[N+][O-] | 62.8
C-C: O=[C]O + O=[N+]([O-])c1n[c]ccn1 | 100.0
C-H: O=C(O)c1c[c]nc([N+](=O)[O-])n1 + hydrogen atom, [H] | 109.6
C-O: O=[C]c1ccnc([N+](=O)[O-])n1 + hydroxyl radical, [OH] | 113.3
O-H: [O]C(=O)c1ccnc([N+](=O)[O-])n1 + hydrogen atom, [H] | 114.2
C-H: O=C(O)c1[c]cnc([N+](=O)[O-])n1 + hydrogen atom, [H] | 118.3

**COC(=O)c1cccc(NC(=O)CC#N)c1**

C-C: COC(=O)c1cccc(N[C]=O)c1 + [CH2]C#N | 79.5
C-N: COC(=O)c1cccc([NH])c1 + N#CC[C]=O | 87.8
C-O: methyl radical, [CH3] + N#CCC(=O)Nc1cccc(C([O])=O)c1 | 88.2
C-H: COC(=O)c1cccc(NC(=O)[CH]C#N)c1 + hydrogen atom, [H] | 91.1
N-H: COC(=O)c1cccc([N]C(=O)CC#N)c1 + hydrogen atom, [H] | 98.7
C-H: [CH2]OC(=O)c1cccc(NC(=O)CC#N)c1 + hydrogen atom, [H] | 99.3
C-O: methoxy radical, C[O] + N#CCC(=O)Nc1cccc([C]=O)c1 | 101.0
C-C: CO[C]=O + N#CCC(=O)Nc1c[c]ccc1 | 107.7
C-H: COC(=O)c1c[c]cc(NC(=O)CC#N)c1 + hydrogen atom, [H] | 113.1
C-N: COC(=O)c1c[c]ccc1 + N#CCC([NH])=O | 113.3
C-H: COC(=O)c1cc[c]c(NC(=O)CC#N)c1 + hydrogen atom, [H] | 113.5
C-H: COC(=O)c1[c]ccc(NC(=O)CC#N)c1 + hydrogen atom, [H] | 114.5
C-H: COC(=O)c1[c]c(NC(=O)CC#N)ccc1 + hydrogen atom, [H] | 114.6
C-C: [CH2]C(=O)Nc1cccc(C(=O)OC)c1 + [C]#N | 115.6

**C=Cc1cc(C(=C)C)[nH]n1**

C-H: [CH2]C(=C)c1cc(C=C)n[nH]1 + hydrogen atom, [H] | 89.4
C-C: C=[C]c1cc(C=C)n[nH]1 + methyl radical, [CH3] | 96.2
N-H: C=CC1=N[N]C(C(=C)C)=C1 + hydrogen atom, [H] | 96.6
C-H: C=[C]c1cc(C(=C)C)[nH]n1 + hydrogen atom, [H] | 107.5
C-H: [CH]=Cc1cc(C(=C)C)[nH]n1 + hydrogen atom, [H] | 111.4
C-H: [CH]=C(C)c1cc(C=C)n[nH]1 + hydrogen atom, [H] | 111.5
C-H: C=Cc1[c]c(C(=C)C)[nH]n1 + hydrogen atom, [H] | 120.0
C-C: C=Cc1c[c][nH]n1 + C=[C]C | 121.6
C-C: vinyl radical, [CH]=C + C=C(C)c1c[c]n[nH]1 | 122.4

**COc1cccc(NC(=O)CC2CC2)c1**

C-O: methyl radical, [CH3] + [O]c1cccc(NC(=O)CC2CC2)c1 | 66.5
C-N: COc1cccc([NH])c1 + O=[C]CC1CC1 | 84.4
C-C: COc1cccc(N[C]=O)c1 + [CH2]C1CC1 | 85.4
C-H: COc1cccc(NC(=O)[CH]C2CC2)c1 + hydrogen atom, [H] | 92.1
C-C: [CH2]C(=O)Nc1cccc(OC)c1 + [CH]1CC1 | 95.4
N-H: COc1cccc([N]C(=O)CC2CC2)c1 + hydrogen atom, [H] | 96.9
C-H: [CH2]Oc1cccc(NC(=O)CC2CC2)c1 + hydrogen atom, [H] | 98.0
C-O: methoxy radical, C[O] + O=C(CC1CC1)Nc1c[c]ccc1 | 102.6
C-H: COc1cccc(NC(=O)C[C]2CC2)c1 + hydrogen atom, [H] | 106.2
C-H: COc1cccc(NC(=O)CC2[CH]C2)c1 + hydrogen atom, [H] | 109.0
C-N: COc1c[c]ccc1 + [NH]C(=O)CC1CC1 | 111.7
C-H: COc1[c]c(NC(=O)CC2CC2)ccc1 + hydrogen atom, [H] | 112.6
C-H: COc1c[c]cc(NC(=O)CC2CC2)c1 + hydrogen atom, [H] | 112.8
C-H: COc1cc[c]c(NC(=O)CC2CC2)c1 + hydrogen atom, [H] | 114.1
C-H: COc1[c]ccc(NC(=O)CC2CC2)c1 + hydrogen atom, [H] | 114.2

**O=CC(F)(F)F**

C-C: formyl radical, [CH]=O + F[C](F)F | 82.8
C-H: O=[C]C(F)(F)F + hydrogen atom, [H] | 92.4
C-F: O=C[C](F)F + fluorine atom, [F] | 115.1

**FC1NC1Cc1ccccc1**

C-C: FC1[CH]N1 + benzyl radical, [CH2]c1ccccc1 | 84.2
C-H: FC1NC1[CH]c1ccccc1 + hydrogen atom, [H] | 87.1
N-H: FC1[N]C1Cc1ccccc1 + hydrogen atom, [H] | 98.8
C-C: [CH2]C1NC1F + phenyl radical, [c]1ccccc1 | 100.7
C-H: FC1N[C]1Cc1ccccc1 + hydrogen atom, [H] | 102.4
C-H: F[C]1NC1Cc1ccccc1 + hydrogen atom, [H] | 105.9
C-H: FC1NC1Cc1[c]cccc1 + hydrogen atom, [H] | 112.5
C-H: FC1NC1Cc1c[c]ccc1 + hydrogen atom, [H] | 112.5
C-H: FC1NC1Cc1cc[c]cc1 + hydrogen atom, [H] | 112.9
C-F: fluorine atom, [F] + [CH]1NC1Cc1ccccc1 | 120.3